**Heats of reaction (computed, isolated molecules, 298.15 K, machine-learned potential, ±0.6 kcal/mol)**

{"reaction": "COCCCOC + ClCl = COCCCOCCl + Cl", "heat_of_reaction_kcal_per_mol": -32.5}